Reaction thermochemistry, calculated (isolated molecules, 298.15 K, ±0.6 kcal/mol)

reaction	type	ΔH (kcal/mol)
CSc1cnc(O)cn1 + ClCl (chlorine) -> CSc1cnc(O)c(Cl)n1 + Cl (hydrogen chloride)	chlorination of the aromatic ring	-28.8
CSc1cnc(O)cn1 + OO (hydrogen peroxide) -> CS(=O)c1cnc(O)cn1 + O (water)	oxidation of the sulfur atom with hydrogen peroxide	-49.1
CSc1cnc(O)cn1 + ClCl (chlorine) -> CSc1ncc(O)nc1Cl + Cl (hydrogen chloride)	chlorination of the aromatic ring	-30.0
CSc1cnc(O)cn1 + O[N+](=O)[O-] (nitric acid) -> CSc1cnc(O)c([N+](=O)[O-])n1 + O (water)	nitration of the aromatic ring with nitric acid	-27.6
SN1CCOC(C2CC2)C1 + ClCl (chlorine) -> SN1CCOC(C2CC2Cl)C1 + Cl (hydrogen chloride)	chlorination of a saturated carbon	-25.7
SN1CCOC(C2CC2)C1 + [H][H] (hydrogen) -> CCCC1CN(S)CCO1	opening of the three-membered ring with hydrogen	-35.3
SN1CCOC(C2CC2)C1 + ClCl (chlorine) -> SN1CC(Cl)OC(C2CC2)C1 + Cl (hydrogen chloride)	chlorination of a saturated carbon	-29.8
SN1CCOC(C2CC2)C1 + [H][H] (hydrogen) -> CC(C)C1CN(S)CCO1	opening of the three-membered ring with hydrogen	-37.3
NCC1COC(CO)C1 + ClCl (chlorine) -> NCC1(Cl)COC(CO)C1 + Cl (hydrogen chloride)	chlorination of a saturated carbon	-33.0
NCC1COC(CO)C1 -> C=C1CC(CN)CO1 + O (water)	loss of water	4.4
NCC1COC(CO)C1 + C (methane) -> CC1CC(CN)CO1 + CO (methanol)	exchange of groups with methane	6.5
NCC1COC(CO)C1 -> NCC1COC(C=O)C1 + [H][H] (hydrogen)	loss of hydrogen from the alcohol	20.3
CCc1cccc(NC(=O)CN(C)C)c1 + ClCl (chlorine) -> CCc1ccc(Cl)c(NC(=O)CN(C)C)c1 + Cl (hydrogen chloride)	chlorination of the aromatic ring	-30.3
CCc1cccc(NC(=O)CN(C)C)c1 + ClCl (chlorine) -> CCc1cccc(NC(=O)CN(C)C)c1Cl + Cl (hydrogen chloride)	chlorination of the aromatic ring	-30.4
CCc1cccc(NC(=O)CN(C)C)c1 + ClCl (chlorine) -> CCc1cccc(NC(=O)CN(C)CCl)c1 + Cl (hydrogen chloride)	chlorination of a saturated carbon	-32.8
CCc1cccc(NC(=O)CN(C)C)c1 + C (methane) -> CCc1cccc(NC(C)=O)c1 + CN(C)C (trimethylamine)	exchange of groups with methane	6.5